One bond to hydrogen stretched or pressed, computed positions (Å) and forces (eV/Å, ±0.009). Atoms in the order of the SMILES, hydrogens last

molecule                              bond    relaxed length (Å)  length (Å)  force on H, away from its neighbour (eV/Å)  energy above the relaxed shape (eV)
C[Si](C)(C)[C@@H]1O[C@@H]1S(C)(=O)=O  C3–H17  1.09                1.20        -2.63                                       0.16
c1csc([C@@H]2CCN2)c1                  C7–H16  1.09                1.31        -3.89                                       0.52

C[Si](C)(C)[C@@H]1O[C@@H]1S(C)(=O)=O:

{"atoms": ["C", "Si", "C", "C", "C", "O", "C", "S", "C", "O", "O", "H", "H", "H", "H", "H", "H", "H", "H", "H", "H", "H", "H", "H", "H"],
 "positions": [[2.31, -1.51, -1.49], [1.25, -0.64, -0.22], [2.03, 1.0, 0.19], [1.01, -1.77, 1.24], [-0.39, -0.39, -1.16], [-0.85, 0.96, -1.47], [-1.7, 0.12, -0.74], [-2.01, 0.61, 0.94], [-2.87, 2.14, 0.71], [-2.91, -0.36, 1.49], [-0.77, 0.91, 1.58], [1.87, -2.46, -1.81], [3.3, -1.73, -1.08], [2.45, -0.89, -2.38], [3.07, 0.85, 0.46], [1.52, 1.49, 1.01], [1.99, 1.72, -0.77], [0.49, -2.68, 0.95], [0.45, -1.29, 2.03], [1.98, -2.07, 1.64], [-0.49, -1.03, -2.04], [-2.61, -0.21, -1.23], [-2.23, 2.82, 0.16], [-3.8, 1.95, 0.18], [-3.08, 2.52, 1.71]],
 "forces": [[-0.03, 0.02, -0.02], [-0.03, 0.02, -0.11], [-0.06, 1.41, -1.89], [0.05, 0.01, 0.01], [0.02, 0.02, 0.01], [0.0, -0.01, -0.01], [-0.03, 0.0, -0.02], [-0.04, -0.01, 0.01], [0.01, -0.01, -0.02], [0.01, 0.01, -0.01], [0.03, 0.0, 0.01], [0.0, 0.0, 0.01], [0.03, -0.01, 0.01], [0.0, -0.01, 0.01], [0.01, 0.06, -0.07], [-0.02, 0.07, -0.07], [0.08, -1.58, 2.1], [-0.01, 0.0, -0.01], [-0.01, 0.01, 0.01], [-0.01, 0.0, 0.01], [0.0, 0.0, 0.0], [0.02, 0.0, 0.01], [-0.01, 0.0, 0.01], [0.0, 0.0, 0.0], [0.0, 0.0, 0.01]]}

c1csc([C@@H]2CCN2)c1:

{"atoms": ["C", "C", "S", "C", "C", "C", "C", "N", "C", "H", "H", "H", "H", "H", "H", "H", "H", "H"],
 "positions": [[0.82, 2.02, -2.11], [1.5, 0.91, -2.53], [1.11, -0.47, -1.59], [0.02, 0.43, -0.61], [-0.67, -0.22, 0.54], [0.13, -0.52, 1.83], [-0.62, -1.86, 1.85], [-0.89, -1.67, 0.4], [-0.04, 1.74, -1.01], [0.91, 2.99, -2.58], [2.19, 0.83, -3.34], [-1.58, 0.34, 0.77], [1.19, -0.64, 1.62], [-0.01, 0.16, 2.67], [-1.52, -1.81, 2.47], [0.06, -2.94, 2.14], [-1.81, -1.95, 0.08], [-0.67, 2.47, -0.53]],
 "forces": [[0.0, -0.03, 0.01], [-0.01, 0.02, 0.01], [0.0, 0.0, 0.01], [0.0, 0.0, -0.01], [0.01, -0.01, 0.05], [0.12, -0.08, 0.01], [1.82, -2.76, 0.51], [0.04, -0.09, 0.18], [0.01, -0.01, -0.01], [0.0, 0.02, -0.01], [0.0, 0.0, -0.01], [0.01, -0.01, -0.01], [-0.02, 0.02, 0.0], [-0.01, -0.02, 0.02], [0.11, -0.2, 0.03], [-2.07, 3.2, -0.8], [0.0, -0.04, 0.0], [0.0, 0.0, 0.01]]}